# Conformers (calculated, isolated molecules, atoms numbered as in the SMILES, hydrogens last, ±0.1 kcal/mol)

## C=C[C@H]1CCCNC[C@@H]1OC(F)(F)F

conformer	shape	relative energy (kcal/mol)
1	C1-C2-C3-C4 118°; C8-C9-O10-C11 103°; C9-O10-C11-F12 61°	0.00
2	C1-C2-C3-C4 123°; C8-C9-O10-C11 101°; C9-O10-C11-F12 -59°	0.91
3	C1-C2-C3-C4 -4°; C8-C9-O10-C11 133°; C9-O10-C11-F12 56°	1.41
4	C1-C2-C3-C4 -8°; C8-C9-O10-C11 100°; C9-O10-C11-F12 -56°	1.42
5	C1-C2-C3-C4 -95°; C8-C9-O10-C11 94°; C9-O10-C11-F12 60°	1.98

## C=C[C@H]1CCCO[C@@H](C(=O)OC)C1(SC)SC

conformer	shape	relative energy (kcal/mol)
1	C1-C2-C3-C4 97°; O7-C8-C9-O10 52°; C8-C9-O11-C12 -176°; C8-C13-S14-C15 -178°; C8-C13-S16-C17 50°	0.00
2	C1-C2-C3-C4 -10°; O7-C8-C9-O10 -128°; C8-C9-O11-C12 179°; C8-C13-S14-C15 -62°; C8-C13-S16-C17 -153°	1.22
3	C1-C2-C3-C4 114°; O7-C8-C9-O10 38°; C8-C9-O11-C12 -175°; C8-C13-S14-C15 -62°; C8-C13-S16-C17 161°	1.42
4	C1-C2-C3-C4 7°; O7-C8-C9-O10 13°; C8-C9-O11-C12 -179°; C8-C13-S14-C15 52°; C8-C13-S16-C17 -178°	1.46
5	C1-C2-C3-C4 93°; O7-C8-C9-O10 -145°; C8-C9-O11-C12 176°; C8-C13-S14-C15 63°; C8-C13-S16-C17 179°	2.22

## C=C[C@H]1CCCO[C@H]1C(=O)c1ccc(NN)c(N)c1

conformer	shape	relative energy (kcal/mol)
1	C1-C2-C3-C4 119°; O7-C8-C9-O10 -158°; C8-C9-C11-C12 5°; C13-C14-N15-N16 -129°; C14-N15-N16-H34 80°; C2 on C3 axial; C9 on C8 equatorial	0.00
2	C1-C2-C3-C4 113°; O7-C8-C9-O10 14°; C8-C9-C11-C12 -160°; C13-C14-N15-N16 -14°; C14-N15-N16-H34 -90°; C2 on C3 axial; C9 on C8 equatorial	0.10
3	C1-C2-C3-C4 6°; O7-C8-C9-O10 -159°; C8-C9-C11-C12 16°; C13-C14-N15-N16 -129°; C14-N15-N16-H34 -162°; C2 on C3 axial; C9 on C8 equatorial	0.63
4	C1-C2-C3-C4 0°; O7-C8-C9-O10 115°; C8-C9-C11-C12 -176°; C13-C14-N15-N16 -129°; C14-N15-N16-H34 -161°; C2 on C3 equatorial; C9 on C8 axial	0.80
5	C1-C2-C3-C4 7°; O7-C8-C9-O10 -160°; C8-C9-C11-C12 14°; C13-C14-N15-N16 -14°; C14-N15-N16-H34 83°; C2 on C3 axial; C9 on C8 equatorial	1.89